**Tautomers (computed, isolated molecules, 298.15 K, ±0.5 kcal/mol)**

| tautomer A | tautomer B | ΔH (A to B) (kcal/mol) | ΔG (A to B) (kcal/mol) |
| --- | --- | --- | --- |
| C=CCC(O)C=[N+]([O-])O | C=CCC(O)C[N+](=O)[O-] | -11.9 | -11.8 |
| C=CC(CC(C)C=C)=C(O)O | C=CC(C)CC(C=C)C(=O)O | -18.9 | -19.8 |
| C=C(O)Oc1cccc(S)n1 | CC(=O)Oc1cccc(S)n1 | -22.4 | -23.3 |
| C=C(O)Oc1cccc(=S)[nH]1 | CC(=O)Oc1cccc(S)n1 | -30.0 | -30.7 |
| CC(=O)Oc1cccc(=S)[nH]1 | CC(=O)Oc1cccc(S)n1 | -5.5 | -6.0 |